Computed electron affinities of radicals (isolated molecules, 298.15 K, ±0.5 kcal/mol)

radical	anion	electron affinity (kcal/mol)
C1CC2=N[N]N=C2CS1	C1Cc2n[n-]nc2CS1	77.7
[CH2]S(=O)(=O)C1CCC(O)CC1	[CH2-]S(=O)(=O)C1CCC(O)CC1	54.2
CS(=O)(=O)[C]1CCC(O)CC1	CS(=O)(=O)[C-]1CCC(O)CC1	44.8
CS(=O)(=O)C1CCC([O])CC1	CS(=O)(=O)C1CCC([O-])CC1	58.2
CSCC([NH])CS(C)(=O)=O	CSCC([NH-])CS(C)(=O)=O	41.9
CSCC(N)[CH]S(C)(=O)=O	CSCC(N)[CH-]S(C)(=O)=O	52.8
[CH2]S(=O)(=O)CC(N)CSC	[CH2-]S(=O)(=O)CC(N)CSC	56.7